# Conformers (calculated, gas phase, atoms numbered as in the SMILES, hydrogens last, ±0.1 kcal/mol)

## C=CCC/C(=N\C)c1ccc(N)cc1

{"conformer": "1", "shape": "C1-C2-C3-C4 118°; C2-C3-C4-C5 -177°; C3-C4-C5-N6 -95°; C4-C5-C8-C9 -1°; C10-C11-N12-H27 -26°", "delta_e_kcal_per_mol": 0.00}
{"conformer": "2", "shape": "C1-C2-C3-C4 -117°; C2-C3-C4-C5 -178°; C3-C4-C5-N6 -94°; C4-C5-C8-C9 -3°; C10-C11-N12-H27 -26°", "delta_e_kcal_per_mol": 0.05}
{"conformer": "3", "shape": "C1-C2-C3-C4 -1°; C2-C3-C4-C5 179°; C3-C4-C5-N6 95°; C4-C5-C8-C9 -177°; C10-C11-N12-H27 -158°", "delta_e_kcal_per_mol": 0.08}
{"conformer": "4", "shape": "C1-C2-C3-C4 120°; C2-C3-C4-C5 60°; C3-C4-C5-N6 -107°; C4-C5-C8-C9 14°; C10-C11-N12-H27 26°", "delta_e_kcal_per_mol": 0.09}
{"conformer": "5", "shape": "C1-C2-C3-C4 109°; C2-C3-C4-C5 -64°; C3-C4-C5-N6 110°; C4-C5-C8-C9 160°; C10-C11-N12-H27 157°", "delta_e_kcal_per_mol": 0.29}

## C=CCC/C(C=O)=N\C

{"conformer": "1", "shape": "C1-C2-C3-C4 119°; C2-C3-C4-C5 177°; C3-C4-C5-C6 -91°; C4-C5-C6-O7 0°", "delta_e_kcal_per_mol": 0.00}
{"conformer": "2", "shape": "C1-C2-C3-C4 -112°; C2-C3-C4-C5 64°; C3-C4-C5-C6 74°; C4-C5-C6-O7 1°", "delta_e_kcal_per_mol": 0.21}
{"conformer": "3", "shape": "C1-C2-C3-C4 116°; C2-C3-C4-C5 62°; C3-C4-C5-C6 76°; C4-C5-C6-O7 2°", "delta_e_kcal_per_mol": 0.28}
{"conformer": "4", "shape": "C1-C2-C3-C4 114°; C2-C3-C4-C5 179°; C3-C4-C5-C6 87°; C4-C5-C6-O7 -1°", "delta_e_kcal_per_mol": 0.30}
{"conformer": "5", "shape": "C1-C2-C3-C4 0°; C2-C3-C4-C5 -180°; C3-C4-C5-C6 90°; C4-C5-C6-O7 -1°", "delta_e_kcal_per_mol": 0.33}

## C=CCC/C(CC)=N/C

{"conformer": "1", "shape": "C1-C2-C3-C4 114°; C2-C3-C4-C5 69°; C3-C4-C5-C6 -166°; C4-C5-C6-C7 87°", "delta_e_kcal_per_mol": 0.00}
{"conformer": "2", "shape": "C1-C2-C3-C4 -116°; C2-C3-C4-C5 -179°; C3-C4-C5-C6 -172°; C4-C5-C6-C7 88°", "delta_e_kcal_per_mol": 0.15}
{"conformer": "3", "shape": "C1-C2-C3-C4 111°; C2-C3-C4-C5 -74°; C3-C4-C5-C6 156°; C4-C5-C6-C7 -87°", "delta_e_kcal_per_mol": 0.63}
{"conformer": "4", "shape": "C1-C2-C3-C4 117°; C2-C3-C4-C5 -179°; C3-C4-C5-C6 82°; C4-C5-C6-C7 87°", "delta_e_kcal_per_mol": 0.66}
{"conformer": "5", "shape": "C1-C2-C3-C4 -126°; C2-C3-C4-C5 55°; C3-C4-C5-C6 70°; C4-C5-C6-C7 88°", "delta_e_kcal_per_mol": 0.74}